Distorted molecules: computed positions (Å), relaxed positions (Å), forces (kJ/mol/Å, ±0.9) and work on the way back, half of force times distance (kJ/mol); atoms in the order of the SMILES, hydrogens last

O=C1OC[C@H](c2ccc(Cl)cc2)[C@H]1Cl:

22
positions, relaxed positions, forces, work
O 2.332 1.735 -2.064 2.332 1.735 -2.064 3.1 -3.3 -0.3 0.0
C 2.165 1.008 -1.135 2.165 1.008 -1.135 -11.8 25.3 -10.6 0.0
O 2.433 -0.319 -1.168 2.433 -0.319 -1.168 -1.7 3.0 4.3 0.0
C 2.095 -0.935 0.088 2.095 -0.935 0.088 2.3 2.9 -0.6 0.0
C 1.112 0.022 0.768 1.112 0.022 0.768 -16.0 15.2 5.3 0.0
C -0.329 -0.185 0.367 -0.329 -0.185 0.367 -4.5 -4.1 -0.2 0.0
C -1.336 0.095 1.291 -1.336 0.095 1.291 1.0 -1.6 -2.8 0.0
C -2.677 -0.050 0.959 -2.677 -0.050 0.959 3.0 1.0 1.5 0.0
C -3.013 -0.476 -0.319 -3.013 -0.476 -0.319 -0.4 -0.1 -0.2 0.0
Cl -4.678 -0.666 -0.743 -4.678 -0.666 -0.743 -0.6 0.3 -0.3 0.0
C -2.032 -0.756 -1.259 -2.032 -0.756 -1.259 2.9 0.7 2.0 0.0
C -0.693 -0.610 -0.912 -0.693 -0.610 -0.912 -1.3 0.7 3.1 0.0
C 1.626 1.361 0.248 1.626 1.361 0.248 -254.4 292.4 1.5 0.0
Cl 3.007 1.948 1.219 3.007 1.948 1.219 -17.7 -1.7 -10.1 0.0
H 1.662 -1.907 -0.131 1.662 -1.907 -0.131 -0.7 0.5 0.3 0.0
H 3.006 -1.054 0.671 3.006 -1.054 0.671 -1.3 0.2 -0.5 0.0
H 1.199 -0.031 1.851 1.199 -0.031 1.851 0.2 1.0 0.1 0.0
H -1.070 0.422 2.288 -1.070 0.422 2.288 -0.2 0.7 0.3 0.0
H -3.453 0.159 1.679 -3.453 0.159 1.679 -0.5 -0.1 0.2 0.0
H -2.311 -1.084 -2.248 -2.311 -1.084 -2.248 -1.0 -1.0 -2.3 0.0
H 0.063 -0.831 -1.652 0.063 -0.831 -1.652 0.7 -0.4 -1.3 0.0
H 0.670 2.393 0.190 0.891 2.155 0.203 298.6 -331.6 10.4 72.5

Sum of the work: 72.5 kJ/mol. Energy above the relaxed shape: 98.1 kJ/mol

COC(=O)CC(=O)C[C@H](O)c1ccc(OC)cc1:

34
positions, relaxed positions, forces, work
C -3.501 0.217 -4.407 -3.622 0.277 -4.468 -863.1 219.8 -327.3 68.8
O -2.341 -0.292 -4.618 -2.365 -0.413 -4.442 561.3 -75.5 329.0 26.8
C -1.508 0.240 -3.541 -1.474 0.088 -3.580 538.4 -1615.7 -1199.1 155.3
O -1.572 0.993 -2.803 -1.687 1.026 -2.856 -295.0 1235.7 1050.5 9.5
C -0.113 -0.794 -3.575 -0.175 -0.678 -3.646 150.9 955.5 -468.2 67.4
C 0.910 -0.027 -2.670 0.859 -0.072 -2.720 144.2 -61.8 -81.0 -0.3
O 1.847 0.671 -3.116 1.773 0.585 -3.174 -244.9 -126.1 65.2 12.6
C 0.740 -0.350 -1.192 0.700 -0.340 -1.247 -165.9 -230.0 -89.9 4.6
C 1.543 0.471 -0.274 1.596 0.535 -0.374 223.9 279.1 -525.3 41.1
O 2.994 0.220 -0.706 2.961 0.287 -0.656 -113.3 124.9 -20.8 5.5
C 1.263 0.177 1.061 1.340 0.257 1.083 87.9 19.0 233.5 6.7
C 0.319 0.829 1.781 0.258 0.842 1.725 -421.3 174.1 -58.6 15.6
C -0.138 0.612 3.069 -0.036 0.564 3.059 593.0 -326.4 -28.8 38.2
C 0.743 -0.237 3.864 0.777 -0.319 3.763 10.8 -215.5 -214.9 19.9
O 0.555 -0.793 5.108 0.592 -0.662 5.068 -78.7 287.9 -69.8 18.8
C -0.460 0.003 5.663 -0.499 -0.062 5.736 -310.3 -770.0 360.0 44.2
C 1.741 -0.924 3.201 1.873 -0.908 3.130 130.0 149.0 -345.5 22.0
C 2.031 -0.643 1.764 2.148 -0.623 1.804 369.0 -355.7 364.6 25.3
H -4.189 -0.294 -5.273 -4.229 -0.259 -5.188 101.8 116.1 218.2 9.3
H -4.122 0.249 -3.456 -4.081 0.258 -3.483 144.4 -96.6 -44.6 3.1
H -3.490 1.267 -4.708 -3.475 1.308 -4.776 -28.6 34.8 3.1 0.4
H 0.338 -0.546 -4.829 0.196 -0.658 -4.668 -134.0 -102.9 367.7 44.9
H -0.217 -1.746 -3.435 -0.378 -1.716 -3.375 -90.9 -522.9 98.6 2.4
H 0.935 -1.544 -1.089 0.943 -1.393 -1.069 -35.9 263.5 -7.1 19.7
H -0.346 -0.161 -0.943 -0.349 -0.203 -0.980 82.6 -50.8 -28.3 1.5
H 1.238 1.584 -0.543 1.356 1.583 -0.582 86.0 -184.6 64.1 3.9
H 3.136 0.631 -1.634 3.079 0.516 -1.584 -97.9 -87.0 222.5 13.4
H -0.357 1.442 1.159 -0.374 1.537 1.184 33.1 18.7 43.7 1.2
H -0.872 1.045 3.546 -0.882 1.040 3.527 -372.7 245.0 153.6 -0.2
H -0.375 0.958 5.798 -0.403 1.025 5.754 114.3 556.6 -42.3 18.0
H -0.504 -0.351 6.759 -0.477 -0.444 6.751 -10.7 29.7 -134.5 -1.0
H -1.480 -0.320 5.265 -1.447 -0.332 5.266 123.5 74.5 15.8 1.6
H 2.434 -1.529 3.749 2.497 -1.581 3.700 -0.6 -33.7 16.1 0.5
H 3.032 -1.084 1.322 3.005 -1.068 1.320 -230.9 71.5 79.8 3.6

Sum of the work: 704.3 kJ/mol. Energy above the relaxed shape: 720.6 kJ/mol